## Enthalpies of isomers, calculated (isolated molecules, 298.15 K)

### C7H10N2OS (±0.9 kJ/mol)

isomer: enthalpy above the lowest of these (kJ/mol)
C#C[C@@H]1S[C@@]1(C)NNC(C)=O: 0
C#C[C@@H]1S[C@]1(C)NNC(C)=O: 0

### C13H14N2O (±3 kJ/mol)

C#C[C@@]1(CNc2ccccc2C(C)=O)CN1: 383
C=C(CN)CO/C=C\c1ccc(C#N)cc1: 282
CC(C)c1ccccc1Oc1cccnn1: 234
c1cc(CCC[C@@H]2CO2)c2nccnc2c1: 231
C=C(C)CC(=N)OCc1ccc(C#N)cc1: 204
COCc1nccc(Cc2ccccc2)n1: 177
C=C(C)CN(C=O)Cc1ccc(C#N)cc1: 169
CN(c1ccc(CO)cc1)c1ccccn1: 160
CC(C)[C@@](O)(C#N)Cc1ccc(C#N)cc1: 146
CC(=O)N[C@@H]1CC[C@H]1c1ccc(C#N)cc1: 142
CC(=O)Nc1cc(C)c2ccccc2c1N: 13
CC(C)c1ccc2ccc(C(N)=O)nc2c1: 0

### C8H9NO3 (±0.9 kJ/mol)

C=C(CC#N)CO/C=C\C(=O)O: 16
C=C(CC#N)CO/C=C/C(=O)O: 0

### C10H10Cl2 (±0.9 kJ/mol)

ClC/C=C\Cc1ccc(Cl)cc1: 5
ClC/C=C/Cc1ccc(Cl)cc1: 0

### C6H8FN3O2S (±1 kJ/mol)

O/N=C/C[C@@](S)(CF)c1conn1: 7
O/N=C\C[C@@](S)(CF)c1conn1: 0

### C20H31NS2 (±4 kJ/mol)

C[C@@H]1CS[C@@H]2CC[C@@H](NC[C@@H]3CCCc4cscc43)CC[C@H]2C1: 4
c1cc(CCC[C@@H]2CC[C@H]3C[C@H]4CCC[C@H]4SCC[C@@H]3C2)ns1: 0